**Electron affinities of radicals, calculated (gas phase, 298.15 K, ±0.5 kcal/mol)**

radical: anion; electron affinity (kcal/mol)
- NCC1NC(=O)[C]1S: NCC1NC(=O)[C-]1S; 48.7
- NCC1NC(=O)C1[S]: NCC1NC(=O)C1[S-]; 60.5
- NCC1[N]C(=O)C1S: NCC1[N-]C(=O)C1S; 74.4